**Calculated isomers of C5H8ClNO2 (isolated molecules, 298.15 K, ±0.008 eV)**

isomer: relative enthalpy (eV)
- NC(=O)[C@H](Cl)C[C@@H]1CO1: 0.000
- NC(=O)[C@H](Cl)C[C@H]1CO1: 0.029